Vibrations (calculated, isolated molecules, harmonic)

CC[C@H]1C[C@H](NC(=O)[C@H]2CCCCCO2)C[C@H]1C(=O)O, C15H25NO4:

Frequencies (harmonic, cm-1): 13, 18, 31, 48, 63, 72, 101, 108, 137, 164, 172, 188, 215, 239, 241, 259, 296, 310, 314, 335, 388, 419, 429, 439, 472, 485, 514, 529, 575, 583, 604, 618, 645, 724, 754, 762, 802, 808, 826, 845, 861, 870, 883, 890, 905, 937, 942, 967, 979, 1004, 1006, 1029, 1047, 1062, 1068, 1078, 1111, 1113, 1126, 1134, 1145, 1165, 1168, 1170, 1200, 1208, 1214, 1233, 1261, 1271, 1284, 1284, 1290, 1295, 1314, 1316, 1324, 1339, 1340, 1354, 1364, 1369, 1373, 1393, 1399, 1402, 1403, 1405, 1414, 1418, 1441, 1476, 1484, 1490, 1491, 1495, 1499, 1500, 1509, 1518, 1519, 1556, 1735, 1806, 3005, 3012, 3017, 3025, 3027, 3028, 3031, 3037, 3044, 3048, 3064, 3066, 3068, 3077, 3083, 3090, 3101, 3102, 3103, 3109, 3121, 3124, 3124, 3629, 3761
Zero-point energy: 1041 kJ/mol
Entropy at 298.15 K (vibrations below 60 cm^-1 counted as 60): 610.5 J/(mol K)
Rotational constants (GHz): 0.739, 0.141, 0.138

CC[C@H]1C[C@H](NC(=O)[C@@H]2CCCCCO2)C[C@H]1C(=O)O, C15H25NO4:

Frequencies (harmonic, cm-1): 27, 29, 38, 54, 79, 95, 107, 112, 131, 138, 167, 177, 203, 219, 240, 259, 282, 320, 335, 361, 371, 400, 435, 444, 464, 479, 495, 558, 577, 584, 589, 641, 686, 729, 773, 780, 791, 814, 823, 830, 850, 858, 876, 900, 910, 935, 962, 966, 984, 1005, 1023, 1026, 1046, 1052, 1064, 1084, 1107, 1124, 1125, 1144, 1154, 1166, 1170, 1171, 1203, 1214, 1223, 1235, 1264, 1271, 1280, 1282, 1292, 1305, 1317, 1321, 1324, 1326, 1333, 1337, 1367, 1375, 1382, 1392, 1399, 1400, 1401, 1404, 1418, 1419, 1444, 1481, 1481, 1488, 1490, 1494, 1496, 1503, 1508, 1514, 1516, 1572, 1725, 1798, 3005, 3017, 3018, 3019, 3033, 3035, 3037, 3037, 3046, 3054, 3067, 3070, 3071, 3075, 3082, 3099, 3101, 3104, 3108, 3112, 3116, 3125, 3131, 3631, 3760
Zero-point energy: 1042 kJ/mol
Entropy at 298.15 K (vibrations below 60 cm^-1 counted as 60): 608.1 J/(mol K)
Rotational constants (GHz): 0.802, 0.139, 0.133

CC[C@H]1C[C@@H](NC(=O)[C@H]2CCCCCO2)C[C@H]1C(=O)O, C15H25NO4:

Frequencies (harmonic, cm-1): 12, 25, 37, 43, 63, 78, 113, 118, 139, 160, 184, 204, 224, 234, 243, 259, 268, 322, 340, 346, 360, 403, 436, 446, 476, 478, 521, 545, 580, 596, 620, 645, 691, 729, 764, 769, 775, 804, 820, 838, 849, 869, 879, 892, 911, 944, 953, 984, 998, 1002, 1012, 1014, 1038, 1049, 1063, 1076, 1092, 1119, 1121, 1146, 1154, 1167, 1168, 1184, 1198, 1213, 1227, 1240, 1248, 1263, 1273, 1284, 1290, 1301, 1313, 1315, 1327, 1332, 1340, 1350, 1358, 1364, 1380, 1390, 1395, 1400, 1402, 1404, 1415, 1419, 1444, 1477, 1488, 1490, 1494, 1495, 1498, 1501, 1509, 1518, 1519, 1557, 1725, 1792, 3014, 3017, 3019, 3026, 3029, 3031, 3039, 3042, 3052, 3054, 3064, 3064, 3067, 3077, 3081, 3086, 3102, 3106, 3111, 3112, 3115, 3124, 3126, 3606, 3760
Zero-point energy: 1042 kJ/mol
Entropy at 298.15 K (vibrations below 60 cm^-1 counted as 60): 605.4 J/(mol K)
Rotational constants (GHz): 0.657, 0.172, 0.156